Vibrations of N#Cc1ccc(-c2nccc(O)n2)cc1, C11H7N3O (computed, isolated molecules, harmonic)

Harmonic vibrations (cm^-1): 33, 55, 100, 138, 178, 210, 258, 273, 366, 408, 412, 470, 495, 539, 542, 553, 559, 570, 655, 690, 720, 751, 796, 805, 848, 862, 878, 936, 992, 1005, 1006, 1008, 1039, 1099, 1121, 1126, 1193, 1208, 1218, 1278, 1305, 1321, 1342, 1388, 1432, 1447, 1497, 1548, 1607, 1628, 1651, 1660, 2280, 3186, 3205, 3206, 3225, 3226, 3238, 3780
Zero-point energy: 422 kJ/mol
Entropy at 298.15 K (vibrations below 60 cm^-1 counted as 60): 447.4 J/(mol K)
Rotational constants (GHz): 2.083, 0.281, 0.248